## Vibrations (computed, gas phase, harmonic)

### CN(C)C(=O)CCC(=O)C1CCC1, C10H17NO2

Frequencies (harmonic, cm-1): 28, 37, 53, 65, 84, 102, 121, 139, 184, 215, 245, 262, 290, 333, 391, 425, 506, 546, 560, 615, 626, 686, 762, 774, 792, 868, 915, 937, 949, 961, 973, 996, 1013, 1046, 1085, 1088, 1111, 1131, 1132, 1164, 1180, 1184, 1212, 1237, 1253, 1264, 1265, 1282, 1293, 1310, 1358, 1373, 1414, 1436, 1450, 1457, 1460, 1474, 1484, 1487, 1503, 1510, 1511, 1514, 1555, 1714, 1762, 3022, 3026, 3039, 3054, 3060, 3070, 3075, 3079, 3086, 3089, 3103, 3115, 3126, 3138, 3146, 3174, 3176
Zero-point energy: 164.0 kcal/mol
Entropy at 298.15 K (vibrations below 60 cm^-1 counted as 60): 508.4 J/(mol K)
Rotational constants (GHz): 1.614, 0.430, 0.395

### C=C(C)[C@@H]1CC[C@@H](OC)C1=O, C9H14O2

Frequencies (harmonic, cm-1): 47, 76, 108, 135, 170, 195, 202, 246, 299, 329, 375, 399, 449, 466, 503, 640, 650, 694, 744, 828, 841, 851, 911, 921, 941, 969, 1011, 1034, 1065, 1077, 1101, 1135, 1156, 1191, 1194, 1205, 1236, 1254, 1264, 1311, 1338, 1342, 1365, 1374, 1416, 1448, 1480, 1482, 1486, 1498, 1503, 1512, 1522, 1698, 1786, 3014, 3034, 3042, 3058, 3067, 3077, 3091, 3102, 3122, 3131, 3133, 3148, 3154, 3240
Zero-point energy: 135.6 kcal/mol
Entropy at 298.15 K (vibrations below 60 cm^-1 counted as 60): 436.9 J/(mol K)
Rotational constants (GHz): 2.028, 0.811, 0.649

### O=[N+]([O-])c1ccc([C@@H]2CC[C@@H]2CCO)cc1, C12H15NO3

Frequencies (harmonic, cm-1): 28, 38, 54, 63, 116, 122, 139, 177, 214, 256, 261, 279, 285, 394, 418, 427, 440, 494, 524, 540, 620, 639, 692, 711, 755, 776, 786, 854, 864, 867, 872, 906, 931, 948, 980, 987, 997, 999, 1021, 1035, 1068, 1102, 1119, 1129, 1134, 1138, 1189, 1198, 1220, 1237, 1249, 1261, 1268, 1278, 1292, 1312, 1323, 1345, 1359, 1371, 1387, 1412, 1438, 1454, 1478, 1488, 1508, 1528, 1536, 1582, 1648, 1652, 3007, 3030, 3039, 3050, 3062, 3066, 3082, 3102, 3114, 3129, 3179, 3195, 3233, 3233, 3861
Zero-point energy: 161.0 kcal/mol
Entropy at 298.15 K (vibrations below 60 cm^-1 counted as 60): 513.3 J/(mol K)
Rotational constants (GHz): 1.047, 0.248, 0.218